## Calculated geometry and vibrations (isolated molecules, Å, at the energy minimum)

### CC(=O)CN(C=O)C(=O)O, C5H7NO4

17
CC(=O)CN(C=O)C(=O)O
H 2.6671 2.4232 -1.0875
H -1.9134 -2.4317 0.6274
N 0.1462 1.1120 0.0575
C -0.7491 0.0241 -0.2584
H -1.6885 0.1859 0.2663
C -0.1634 -1.3187 0.1606
O 1.2658 0.8311 -1.9089
H -0.9321 0.0145 -1.3305
H -1.4475 -2.5168 -1.0658
C 0.1115 1.6324 1.3464
C 1.1616 1.3752 -0.8419
H -0.5139 -3.4212 0.1558
O 0.9449 -1.3951 0.6313
H 0.8797 2.3823 1.5376
O 2.0015 2.3260 -0.3976
O -0.7108 1.2829 2.1552
C -1.0597 -2.5061 -0.0474

Vibrational wavenumbers, cm⁻¹: 23, 55, 85, 98, 105, 220, 247, 328, 345, 395, 448, 488, 538, 542, 642, 689, 783, 831, 838, 911, 990, 1032, 1061, 1142, 1190, 1210, 1301, 1373, 1391, 1406, 1430, 1445, 1472, 1475, 1487, 1762, 1795, 1829, 3046, 3088, 3107, 3117, 3146, 3170, 3807
Zero-point energy: 334.3 kJ/mol
Entropy at 298.15 K (vibrations below 60 cm^-1 counted as 60): 425.7 J/(mol K)
Rotational constants (GHz): 1.867, 1.106, 0.821

### O=C(Cc1ccsn1)[C@H]1CCc2ccccc2C1, C15H15NOS

33
O=C(Cc1ccsn1)[C@H]1CCc2ccccc2C1
C -0.0299 -1.8062 1.2055
N 1.9742 1.7932 1.5613
C 0.3999 0.3015 2.6793
C -1.1315 0.0828 -2.4303
H 1.3323 -0.1982 2.9347
H -0.0757 0.6670 3.5891
H -0.6019 1.5298 -3.9198
C -0.7172 -0.6894 -1.3414
S 2.0301 3.0942 0.5558
H -2.2420 -2.1789 -1.4073
C -0.2593 0.9440 -3.0782
H -1.8994 -2.8794 1.0545
C 1.1064 -1.3892 0.2699
C -0.2612 2.2578 1.1153
C -0.5867 -0.6477 2.0163
H 2.4974 0.3767 -1.2001
C 0.3477 3.2342 0.3781
C 1.4790 0.2890 -1.5580
C 0.7138 1.4615 1.7753
H -2.1572 0.0008 -2.7688
C 0.6046 -0.5800 -0.9007
C 1.0584 1.0478 -2.6390
H 1.8757 -0.8230 0.7957
H 0.3820 -2.4948 1.9525
H -1.3256 2.0997 1.1876
H 1.5877 -2.2999 -0.0966
H -0.6546 -3.3751 -0.0870
C -1.7213 -1.5852 -0.6541
H -2.4742 -0.9554 -0.1785
O -1.7781 -0.4768 2.1615
C -1.1134 -2.5106 0.3976
H -0.1080 3.9908 -0.2389
H 1.7480 1.7190 -3.1314

Vibrational wavenumbers, cm⁻¹: 30, 45, 58, 72, 108, 119, 187, 225, 252, 274, 311, 333, 357, 395, 430, 445, 475, 480, 507, 548, 583, 609, 629, 668, 701, 710, 719, 736, 756, 764, 820, 835, 841, 852, 878, 897, 907, 930, 937, 952, 973, 985, 997, 1008, 1057, 1071, 1081, 1099, 1112, 1139, 1173, 1187, 1206, 1213, 1222, 1227, 1249, 1257, 1275, 1302, 1326, 1333, 1365, 1373, 1386, 1392, 1400, 1432, 1474, 1480, 1486, 1492, 1500, 1532, 1545, 1628, 1654, 1757, 3009, 3030, 3042, 3046, 3065, 3084, 3087, 3105, 3129, 3164, 3169, 3186, 3202, 3230, 3252
Zero-point energy: 703.2 kJ/mol
Entropy at 298.15 K (vibrations below 60 cm^-1 counted as 60): 510.2 J/(mol K)
Rotational constants (GHz): 0.544, 0.421, 0.297

### CC[C@H]1CC[C@@H](OC(C)=O)C1, C9H16O2

27
CC[C@H]1CC[C@@H](OC(C)=O)C1
H -2.6243 1.3358 -0.6976
H -1.0773 1.7540 1.1998
O 1.8176 -0.7325 -0.4947
O 2.5683 0.5088 -2.2115
C -3.4559 0.3790 1.0396
H 1.6864 -0.6965 1.9687
H 0.2174 2.0734 -0.7587
H -3.5406 1.2773 1.6525
H 1.1753 0.9725 2.2376
H 1.8901 -2.5059 -2.4168
C 0.1103 1.0349 -0.4517
C 2.3929 -0.5670 -1.6971
H -0.1206 0.4605 -1.3499
H -3.2511 -0.4592 1.7052
H -0.9195 -0.3019 2.4855
H -2.2769 -0.3779 -0.5974
C 1.4080 0.4885 0.1673
C 2.7772 -1.8870 -2.2976
H 2.2360 1.1892 0.1002
H 3.2483 -1.7209 -3.2597
C -0.9952 0.8386 0.6032
H -0.5562 -1.2321 1.0284
H -4.4229 0.2025 0.5711
H 3.4581 -2.4117 -1.6309
C -0.4343 -0.2584 1.5118
C 1.0459 0.0996 1.5947
C -2.3570 0.5364 -0.0020

Vibrational wavenumbers, cm⁻¹: 15, 42, 68, 98, 124, 140, 201, 223, 252, 315, 369, 412, 435, 476, 556, 611, 640, 681, 779, 824, 846, 882, 920, 937, 957, 972, 1000, 1007, 1043, 1052, 1063, 1072, 1101, 1142, 1167, 1204, 1226, 1249, 1285, 1294, 1300, 1317, 1323, 1351, 1352, 1376, 1394, 1404, 1416, 1417, 1480, 1481, 1485, 1488, 1493, 1504, 1509, 1514, 1793, 3003, 3019, 3032, 3035, 3050, 3059, 3060, 3064, 3104, 3107, 3108, 3116, 3118, 3121, 3139, 3179
Zero-point energy: 630.4 kJ/mol
Entropy at 298.15 K (vibrations below 60 cm^-1 counted as 60): 455.3 J/(mol K)
Rotational constants (GHz): 2.212, 0.550, 0.521

### C=C(/C=C/OC(F)(F)F)C(F)(F)F, C6H4F6O

17
C=C(/C=C/OC(F)(F)F)C(F)(F)F
C -2.3206 1.6615 -1.4601
F 0.8796 -1.9502 -1.0151
C 1.7106 -1.2244 -0.2527
C -0.6949 0.4985 -0.2998
F 2.1367 -0.2040 -1.0113
F -1.4415 2.3534 -2.1838
C 1.0246 -0.7338 0.9935
C 1.5099 -1.0827 2.1898
C -0.1539 0.1109 0.8534
H 1.0273 -0.7372 3.0920
F 2.7691 -1.9871 0.0114
O -1.8175 1.3022 -0.2593
H 2.3831 -1.7068 2.2843
F -3.3797 2.4118 -1.2442
F -2.6808 0.6050 -2.1876
H -0.6185 0.4445 1.7718
H -0.3335 0.2382 -1.2822

Vibrational wavenumbers, cm⁻¹: 17, 49, 64, 69, 141, 181, 186, 274, 282, 308, 390, 442, 444, 509, 513, 585, 604, 624, 670, 676, 703, 739, 796, 842, 910, 940, 951, 1000, 1172, 1177, 1191, 1216, 1218, 1257, 1306, 1327, 1382, 1413, 1461, 1671, 1729, 3172, 3189, 3234, 3274
Zero-point energy: 265.0 kJ/mol
Entropy at 298.15 K (vibrations below 60 cm^-1 counted as 60): 462.5 J/(mol K)
Rotational constants (GHz): 1.764, 0.357, 0.331

### C=C(/C=C\OC(F)(F)F)C(F)(F)F, C6H4F6O

17
C=C(/C=C\OC(F)(F)F)C(F)(F)F
F 1.5467 -3.1723 1.0107
C 0.5468 -0.7443 1.5763
H 0.8388 -1.4319 2.3538
O -0.7596 1.4971 0.2072
C 1.2442 -2.4388 -0.0579
F -2.6728 2.2405 -0.6493
F 0.3796 -3.1478 -0.7982
F -0.9608 3.5295 -0.6776
C -0.3216 0.8652 -0.9389
F 2.3630 -2.3174 -0.7890
F -1.8983 3.0353 1.1976
C 0.6777 -1.0886 0.2903
H -0.5357 1.3726 -1.8665
C -1.5662 2.5660 0.0140
C 0.3336 -0.2933 -0.8870
H 0.6314 -0.6876 -1.8475
H 0.1532 0.2159 1.8618

Vibrational wavenumbers, cm⁻¹: 14, 27, 56, 88, 105, 170, 210, 229, 356, 388, 417, 442, 450, 515, 525, 584, 610, 623, 666, 690, 741, 760, 770, 820, 921, 934, 965, 975, 1117, 1156, 1176, 1221, 1224, 1267, 1302, 1320, 1363, 1457, 1473, 1681, 1724, 3192, 3205, 3233, 3293
Zero-point energy: 265.9 kJ/mol
Entropy at 298.15 K (vibrations below 60 cm^-1 counted as 60): 460.9 J/(mol K)
Rotational constants (GHz): 2.070, 0.306, 0.294

### NC(=O)[C@H]1CCC[C@H](Cc2ccccc2)N1, C13H18N2O

34
NC(=O)[C@H]1CCC[C@H](Cc2ccccc2)N1
H 2.9211 -0.6637 1.1944
H 0.1727 -0.0166 2.5452
C -1.9306 1.3024 1.6600
H 2.7482 -1.5637 -1.0988
N -0.3710 -0.0176 -2.4061
C -0.3369 2.5795 0.4010
C 0.4935 0.5866 1.6943
H -1.0955 -0.6232 0.1055
C 0.1761 -1.2603 -2.3218
H 1.2326 0.2890 -0.2857
O 0.7193 -1.7906 -3.2731
H 0.8391 -3.6337 0.0702
H 1.3578 -3.5164 -1.6179
H 0.6855 2.7659 0.0954
H -2.1554 0.4852 2.3333
H -3.9748 1.9356 1.5050
H -0.6562 0.4950 -1.5924
H -0.9253 -2.6013 -1.1422
H 3.1796 -2.8651 -0.0054
C 1.1461 -2.9444 -0.7178
H 1.7612 -1.8627 1.7811
C 0.8964 -0.3437 0.5541
C -1.3577 3.3982 -0.0676
C -0.0234 -2.0032 -0.9882
C -2.9566 2.1199 1.1924
C 2.3805 -2.1709 -0.2666
N -0.2470 -1.1684 0.1814
H -3.4682 3.8023 -0.0403
C -0.6092 1.5181 1.2693
C -2.6734 3.1677 0.3247
H -1.1269 4.2175 -0.7341
H -0.2255 0.4864 -3.2618
C 2.0520 -1.2628 0.9146
H 1.3719 1.1593 1.9980

Vibrational wavenumbers, cm⁻¹: 36, 40, 55, 59, 119, 138, 212, 235, 275, 313, 328, 345, 368, 394, 413, 438, 484, 497, 531, 539, 577, 598, 628, 640, 714, 719, 750, 766, 818, 827, 853, 864, 879, 888, 932, 955, 979, 986, 991, 1008, 1018, 1050, 1074, 1081, 1084, 1106, 1116, 1123, 1163, 1174, 1193, 1199, 1218, 1230, 1239, 1292, 1304, 1320, 1330, 1338, 1357, 1364, 1374, 1380, 1391, 1399, 1412, 1474, 1481, 1487, 1489, 1495, 1504, 1532, 1619, 1630, 1652, 1753, 2916, 3027, 3029, 3042, 3042, 3057, 3078, 3087, 3095, 3127, 3166, 3174, 3187, 3196, 3208, 3529, 3596, 3728
Zero-point energy: 777.1 kJ/mol
Entropy at 298.15 K (vibrations below 60 cm^-1 counted as 60): 500.1 J/(mol K)
Rotational constants (GHz): 0.942, 0.350, 0.297